Distorted molecules: computed positions (Å) and forces (eV/Å, ±0.009); atoms in the order of the SMILES, hydrogens last

## C[S@@](=O)C(=O)CC(=O)[Si](C)(C)C

Energy above the relaxed shape: 1.060 eV

atom x y z Fx Fy Fz
C1 -1.989 -2.236 -1.933 -0.031 0.010 -0.023
S2 -0.415 -1.514 -2.418 0.008 -0.019 -0.013
O3 -0.403 -0.083 -1.995 -0.069 0.044 -0.027
C4 0.562 -2.430 -1.120 0.005 0.001 0.055
O5 0.598 -3.625 -1.126 -0.011 0.049 -0.013
C6 1.241 -1.478 -0.178 0.127 0.113 0.154
C7 0.162 -0.676 0.572 -0.805 1.196 -0.154
O8 -0.803 -1.290 0.998 -0.059 -0.394 0.133
Si9 0.090 1.302 0.826 9.645 -3.971 1.897
C10 -1.386 1.922 0.501 -5.784 2.458 -1.240
C11 1.624 1.938 -0.214 -1.458 0.149 0.269
C12 0.721 1.409 2.677 -1.078 0.253 -0.884
H13 -1.898 -3.316 -2.030 0.002 0.008 0.010
H14 -2.734 -1.851 -2.626 0.015 -0.010 0.015
H15 -2.209 -1.945 -0.909 0.010 -0.009 -0.002
H16 1.893 -0.810 -0.740 -0.015 0.022 0.018
H17 1.822 -2.058 0.538 -0.007 -0.003 -0.025
H18 -1.613 1.805 -0.558 -0.130 0.046 -0.026
H19 -2.147 1.396 1.077 -0.124 0.067 -0.044
H20 -1.432 2.981 0.758 -0.148 0.003 -0.042
H21 2.607 1.530 0.027 -0.275 -0.187 0.269
H22 1.409 1.738 -1.263 0.098 0.079 -0.124
H23 1.678 3.020 -0.076 0.120 0.073 -0.124
H24 1.698 0.981 2.908 -0.087 -0.058 -0.422
H25 -0.023 0.912 3.301 0.033 0.036 0.185
H26 0.746 2.463 2.957 0.016 0.045 0.161

## FC(F)(F)c1ccc(/C=C/C=C/C=C/S)cc1

Energy above the relaxed shape: 9.392 eV

atom x y z Fx Fy Fz
F1 4.942 1.551 3.091 1.328 0.304 -1.614
C2 4.245 0.551 3.491 -0.592 1.449 5.119
F3 4.971 -0.532 3.708 0.136 0.430 -0.051
F4 3.899 1.131 4.886 0.253 -2.031 -2.264
C5 2.991 0.296 2.820 -0.207 -0.908 0.309
C6 2.927 0.586 1.518 1.032 2.861 -6.108
C7 1.658 0.419 0.666 15.419 6.612 -5.057
C8 0.827 -0.196 1.258 -11.841 -5.915 1.573
C9 -0.344 -0.553 0.455 -6.609 -0.923 -1.644
C10 -0.869 -0.022 -0.798 6.447 -0.306 1.490
C11 -1.990 -0.440 -1.549 3.000 2.447 0.904
C12 -2.391 0.151 -2.644 6.552 2.601 -1.955
C13 -3.402 -0.148 -3.424 -9.186 -4.088 -2.720
C14 -3.864 0.154 -4.688 4.444 2.580 0.896
S15 -5.221 0.056 -5.666 -2.127 -2.035 2.374
C16 0.838 -0.551 2.546 -1.098 -3.300 8.852
C17 1.934 -0.396 3.453 -1.659 5.685 -23.327
H18 3.936 1.083 0.889 -3.107 -1.462 2.212
H19 1.812 0.559 -0.455 -0.667 0.070 1.918
H20 -1.229 -1.206 0.994 2.467 1.406 -1.042
H21 0.011 0.539 -1.399 -2.388 -0.739 1.149
H22 -2.650 -0.879 -1.013 -4.421 -3.774 3.341
H23 -1.513 0.683 -3.123 -1.217 0.164 0.274
H24 -4.201 -0.887 -2.975 1.425 1.182 -0.113
H25 -3.145 0.830 -5.166 -0.038 -0.046 -0.368
H26 -5.895 -0.629 -4.556 0.399 0.907 -2.100
H27 -0.106 -1.113 3.182 2.370 1.646 -2.631
H28 1.943 -0.570 4.251 -0.116 -4.820 20.584

## Clc1ccc(-c2cccc3ccccc23)cc1

Energy above the relaxed shape: 0.689 eV

atom x y z Fx Fy Fz
Cl1 3.614 2.138 4.000 -0.009 -0.011 0.001
C2 2.672 1.326 2.794 0.008 0.017 0.011
C3 1.359 0.971 3.075 0.017 0.008 0.005
C4 0.608 0.329 2.100 -0.041 -0.015 -0.026
C5 1.153 0.036 0.847 0.040 -0.054 -0.013
C6 0.368 -0.675 -0.190 -0.162 -0.279 -0.311
C7 0.842 -1.867 -0.690 -0.012 -1.853 -1.264
C8 0.178 -2.701 -1.714 -4.475 9.773 3.612
C9 -1.061 -2.109 -2.144 1.971 -1.943 0.001
C10 -1.580 -0.880 -1.671 0.396 -0.182 0.156
C11 -2.800 -0.363 -2.173 0.008 -0.057 -0.030
C12 -3.285 0.843 -1.738 -0.008 -0.010 -0.012
C13 -2.560 1.591 -0.787 0.030 -0.019 0.010
C14 -1.380 1.112 -0.277 0.007 -0.010 0.003
C15 -0.861 -0.142 -0.690 -0.058 0.049 -0.011
C16 2.477 0.397 0.596 0.018 0.015 0.003
C17 3.242 1.043 1.561 -0.011 -0.009 -0.008
H18 0.938 1.192 4.045 0.001 -0.001 0.001
H19 -0.413 0.043 2.317 0.015 0.003 -0.003
H20 1.771 -2.265 -0.303 0.087 0.154 0.163
H21 0.528 -3.525 -2.036 2.409 -5.698 -2.227
H22 -1.619 -2.656 -2.893 -0.216 0.112 -0.058
H23 -3.340 -0.940 -2.912 -0.002 0.004 -0.004
H24 -4.215 1.228 -2.130 -0.001 -0.004 -0.004
H25 -2.934 2.551 -0.463 -0.007 0.011 0.004
H26 -0.828 1.701 0.442 -0.001 0.002 -0.007
H27 2.910 0.181 -0.371 -0.006 -0.001 0.006
H28 4.263 1.330 1.361 0.002 -0.001 0.002